# Enthalpies of isomers of C15H22O (calculated, gas phase, 298.15 K, ±0.3 kcal/mol)

| isomer | relative enthalpy (kcal/mol) |
| --- | --- |
| CC(C)(C)[C@@H]1CCC[C@H](c2ccccc2)O1 | 0.0 |
| CC(C)(C)[C@@H]1CCC[C@@H](c2ccccc2)O1 | 2.1 |